**Electron affinities of radicals, computed (isolated molecules, 298.15 K, machine-learned potential, ±2 kJ/mol)**

| radical | anion | electron affinity (kJ/mol) |
| --- | --- | --- |
| [NH]C(=O)C1CCN(C=O)C(=O)C1 | [NH-]C(=O)C1CCN(C=O)C(=O)C1 | 336.7 |
| NC(=O)[C]1CCN(C=O)C(=O)C1 | NC(=O)[C-]1CCN(C=O)C(=O)C1 | 189.1 |
| NC(=O)C1[CH]C(=O)N(C=O)CC1 | NC(=O)C1[CH-]C(=O)N(C=O)CC1 | 257.0 |
| [CH2]C(=O)OCC(=O)NCCc1ccccc1 | [CH2-]C(=O)OCC(=O)NCCc1ccccc1 | 231.7 |
| CC(=O)O[CH]C(=O)NCCc1ccccc1 | CC(=O)O[CH-]C(=O)NCCc1ccccc1 | 166.8 |
| CC(=O)OCC(=O)[N]CCc1ccccc1 | CC(=O)OCC(=O)[N-]CCc1ccccc1 | 302.8 |
| CSCOC(=O)[C](O)C=O | CSCOC(=O)[C-](O)C=O | 240.5 |
| CSCOC(=O)C([O])C=O | CSCOC(=O)C([O-])C=O | 302.8 |
| CN([CH]S(C)(=O)=O)C(=O)CF | CN([CH-]S(C)(=O)=O)C(=O)CF | 255.2 |
| [CH2]S(=O)(=O)CN(C)C(=O)CF | [CH2-]S(=O)(=O)CN(C)C(=O)CF | 261.1 |
| CN(CS(C)(=O)=O)C(=O)[CH]F | CN(CS(C)(=O)=O)C(=O)[CH-]F | 214.1 |
| CC(=O)OCOS([O])(=O)=O | CC(=O)OCOS(=O)(=O)[O-] | 487.7 |